A distorted molecule, calculated positions (Å), relaxed positions (Å), forces (kJ/mol/Å, ±0.9) and work on the way back, half of force times distance (kJ/mol). Atoms in the order of the SMILES, hydrogens last

## COc1ccc(C(=O)CCC(=O)C(N)=O)cc1

{"atoms": ["C", "O", "C", "C", "C", "C", "C", "O", "C", "C", "C", "O", "C", "N", "O", "C", "C", "H", "H", "H", "H", "H", "H", "H", "H", "H", "H", "H", "H", "H"],
 "positions": [[3.692, -4.395, -0.232], [2.341, -4.244, 0.34], [1.829, -3.066, 0.106], [2.301, -1.978, -0.629], [1.589, -0.739, -0.61], [0.207, -0.729, -0.221], [-0.534, 0.63, -0.508], [-0.083, 1.535, -0.925], [-2.083, 0.646, -0.04], [-2.705, 1.918, -0.399], [-2.07, 3.021, 0.673], [-1.378, 2.843, 1.567], [-2.018, 4.407, 0.054], [-1.477, 5.405, 0.811], [-2.903, 4.724, -1.029], [-0.24, -1.956, 0.415], [0.433, -3.087, 0.589], [3.661, -4.27, -1.299], [4.288, -3.682, 0.27], [4.031, -5.401, 0.173], [3.264, -1.96, -1.003], [1.958, -0.03, -1.274], [-2.633, -0.196, -0.315], [-1.913, 0.419, 1.119], [-3.707, 2.074, -0.092], [-2.487, 2.172, -1.339], [-1.48, 6.329, 0.505], [-0.963, 5.165, 1.525], [-1.353, -1.761, 0.855], [0.025, -3.782, 1.194]],
 "relaxed_positions": [[3.681, -4.36, -0.158], [2.364, -4.236, 0.349], [1.72, -3.067, 0.122], [2.275, -1.983, -0.558], [1.521, -0.83, -0.731], [0.22, -0.737, -0.241], [-0.534, 0.523, -0.46], [-0.023, 1.473, -1.022], [-1.969, 0.602, 0.026], [-2.574, 1.955, -0.287], [-1.916, 3.049, 0.505], [-1.283, 2.864, 1.521], [-2.127, 4.479, -0.014], [-1.463, 5.397, 0.712], [-2.841, 4.706, -0.972], [-0.322, -1.834, 0.439], [0.417, -2.987, 0.621], [3.694, -4.258, -1.245], [4.345, -3.619, 0.286], [4.012, -5.355, 0.116], [3.279, -2.025, -0.949], [1.934, 0.019, -1.255], [-2.545, -0.196, -0.447], [-1.983, 0.413, 1.1], [-3.638, 1.975, -0.038], [-2.501, 2.205, -1.342], [-1.52, 6.364, 0.457], [-0.904, 5.09, 1.487], [-1.327, -1.792, 0.832], [0.011, -3.84, 1.146]],
 "forces": [[-109.2, -197.6, 209.7], [292.2, -136.7, -95.6], [-396.5, 45.0, 17.9], [-135.3, 44.1, 208.6], [-260.2, -283.8, -34.9], [269.4, 0.2, -23.9], [-693.3, -1130.6, 554.7], [561.2, 963.0, -472.9], [279.0, -117.7, 276.2], [59.2, 121.3, 617.9], [-113.6, 62.6, -778.5], [243.7, -167.3, 506.6], [-618.3, 378.4, -410.7], [-309.9, -124.1, -468.8], [505.5, -181.5, 535.4], [-483.8, 470.5, 33.5], [361.5, 271.2, -183.7], [11.5, -21.2, -34.3], [85.0, 94.9, 9.3], [-43.9, 110.1, -112.2], [168.2, -13.7, -73.3], [62.1, 165.8, -48.1], [-66.0, -141.9, -94.4], [-62.9, 97.6, -193.0], [-139.1, -56.8, -50.7], [50.3, 149.2, -325.8], [-14.4, 124.1, -67.8], [321.6, -148.2, 445.0], [250.1, -117.0, -91.9], [-74.0, -260.1, 146.0]],
 "work": [[4.9], [2.4], [21.7], [9.1], [23.9], [2.0], [73.8], [9.9], [27.6], [40.7], [57.5], [-1.8], [61.3], [21.5], [32.6], [48.9], [7.7], [-0.9], [5.5], [6.1], [-0.3], [2.9], [3.3], [3.7], [-3.4], [2.6], [4.1], [6.6], [6.1], [4.6]]}

Sum of the work: 484.7 kJ/mol. Energy above the relaxed shape: 514.0 kJ/mol